Reaction thermochemistry, calculated (isolated molecules, 298.15 K, ±3 kJ/mol)

reaction                                            type                                     heat of reaction (kJ/mol)
C=CC1=CC2CCC1C2 + ClCl = C=CC1=CC2CCC1(Cl)C2 + Cl   chlorination of a saturated carbon       -125.4
C=CC1=CC2CCC1C2 + [H][H] = CCC1=CC2CCC1C2           hydrogenation of the C=C bond            -110.2
C=CC1=CC2CCC1C2 + C=CC=C = C1=CCC(C2=CC3CCC2C3)CC1  Diels-Alder reaction with 1,3-butadiene  -149.4
C=CC1=CC2CCC1C2 + C=C = C1=C2C3CCC(C3)C2CCC1        Diels-Alder reaction with ethylene       -170.9